# Geometry, calculated (isolated molecules, Å, at the energy minimum)

24
C7H10F3NO3
F -1.318 0.859 -3.688
C 0.955 0.941 2.316
O -1.131 -2.403 0.722
H 0.631 -1.046 -1.117
C -0.544 0.080 -2.961
C -1.211 -2.033 -0.574
H 0.082 1.527 2.640
C 0.928 1.821 0.110
C -0.291 -0.186 0.625
H 0.678 -1.872 1.576
H 1.020 0.045 2.929
H 0.973 1.591 -0.949
H -0.794 -1.345 2.432
H -1.218 0.388 0.799
C -0.329 -1.469 1.460
H 1.822 2.381 0.375
F -0.528 -1.137 -3.487
N 0.895 0.597 0.902
H 1.849 1.533 2.496
C -0.369 -0.769 -0.775
O -1.004 0.109 -1.696
H 0.050 2.456 0.294
O -1.858 -2.615 -1.386
F 0.714 0.545 -3.043

Structure: CN(C)[C@@H]1COC(=O)[C@H]1OC(F)(F)F

20
C9H9BrS
H -2.791 -2.476 -1.023
S 2.700 2.094 -1.102
Br 2.581 0.235 2.574
H -0.477 0.974 -2.068
H -2.154 -2.176 1.349
H 1.844 -0.841 0.472
H 3.481 -0.134 0.286
H 0.163 2.511 -0.103
C -0.485 0.461 0.014
C 2.470 0.033 0.634
H -1.954 -0.892 -2.731
C -0.848 0.284 -1.321
C -2.147 -1.658 -0.734
C -0.961 -0.434 0.970
C 1.866 1.252 0.005
C -1.676 -0.768 -1.694
C -1.789 -1.489 0.598
H -0.681 -0.305 2.008
H 0.411 1.744 1.473
C 0.448 1.587 0.394

Structure: S=C(CBr)Cc1ccccc1

15
C6H8O
C -0.015 -1.150 -1.812
C 1.099 -1.003 -0.881
H -1.277 0.169 0.171
C 0.738 -0.367 0.462
O 1.354 -0.682 1.452
H -0.145 1.381 -0.332
C -0.504 1.361 1.814
H -0.718 0.638 2.597
H 1.566 -1.963 -0.676
C -0.354 0.671 0.472
H 0.413 1.878 2.089
H 1.862 -0.361 -1.330
H -1.760 -1.386 -3.239
C -0.945 -1.273 -2.568
H -1.314 2.087 1.779

Structure: C#CCC(=O)CC

14
C4H9N
H -0.042 -0.182 -1.558
H 2.068 1.795 0.838
N -1.033 -2.035 0.753
H 0.627 2.396 0.023
H 0.097 0.377 1.441
H 1.811 1.447 -0.869
C -0.495 -0.073 -0.566
H -2.040 -1.581 -1.002
H -1.657 -2.838 0.773
C -1.266 -1.321 -0.274
C 1.311 1.549 0.094
H 1.263 -0.559 0.553
H -1.211 0.749 -0.668
C 0.567 0.274 0.463

Structure: CCCC=N

24
C10H9N3S2
N 2.897 0.258 -2.219
C 1.666 0.763 -2.173
C 3.587 0.309 -1.078
C -2.205 -2.131 1.519
C 1.119 1.317 -1.020
C -0.789 -0.424 2.387
H -0.409 2.607 -1.794
H -1.444 -2.113 3.536
C -0.266 1.884 -0.990
H -0.201 0.015 3.181
H -2.352 -1.755 -1.995
H 4.587 -0.101 -1.103
H -0.469 2.370 -0.040
C -1.481 -1.606 2.584
H 1.089 0.721 -3.090
N -0.797 0.247 1.229
S -3.204 -2.086 -1.014
C 1.940 1.311 0.101
N 3.178 0.811 0.085
S -1.558 0.651 -1.294
C -1.507 -0.246 0.221
H -2.739 -3.066 1.616
C -2.229 -1.452 0.309
H 1.586 1.716 1.040

Structure: Sc1cccnc1SCc1cncnc1